Calculated positions (Å) and forces (eV/Å, ±0.009), distorted molecules. Atoms in the order of the SMILES, hydrogens last

CC#CBCOc1ccccc1:

Energy above the relaxed shape: 7.692 eV

{"atoms": ["C", "C", "C", "B", "C", "O", "C", "C", "C", "C", "C", "C", "H", "H", "H", "H", "H", "H", "H", "H", "H", "H", "H"],
 "positions": [[-0.107, 1.084, 4.748], [0.521, 0.798, 3.904], [1.413, 0.398, 2.661], [2.262, 0.018, 1.483], [1.682, -0.219, 0.051], [0.278, -0.041, -0.009], [-0.331, -0.229, -1.21], [-1.714, -0.036, -1.219], [-2.43, -0.201, -2.392], [-1.781, -0.561, -3.573], [-0.409, -0.752, -3.558], [0.327, -0.589, -2.384], [0.289, 0.681, 5.677], [-1.126, 0.726, 4.615], [-0.136, 2.169, 4.835], [3.439, -0.117, 1.609], [2.191, 0.463, -0.645], [1.961, -1.231, -0.273], [-2.2, 0.244, -0.295], [-3.5, -0.048, -2.387], [-2.342, -0.689, -4.487], [0.108, -1.031, -4.465], [1.394, -0.742, -2.4]],
 "forces": [[-18.218, 7.827, 24.413], [26.613, -11.715, -36.044], [-6.402, 2.885, 8.92], [-0.312, 0.163, 0.612], [0.021, -0.019, -0.092], [-0.105, -0.011, -0.083], [0.073, 0.011, 0.057], [-0.041, 0.006, 0.013], [0.035, -0.01, -0.018], [-0.046, 0.008, -0.006], [0.017, 0.0, 0.016], [0.01, -0.001, -0.017], [-0.273, 0.136, 1.113], [-0.994, 0.152, 0.582], [-0.344, 0.555, 0.496], [0.036, 0.01, 0.051], [-0.025, 0.008, -0.012], [-0.03, -0.004, 0.001], [0.005, -0.002, -0.004], [-0.023, 0.003, 0.0], [0.007, -0.001, 0.008], [0.004, -0.003, -0.01], [-0.006, 0.002, 0.006]]}

CC(C)[C@@H]1C(=O)N[C@@H]1c1ccccc1:

Energy above the relaxed shape: 1.979 eV

{"atoms": ["C", "C", "C", "C", "C", "O", "N", "C", "C", "C", "C", "C", "C", "C", "H", "H", "H", "H", "H", "H", "H", "H", "H", "H", "H", "H", "H", "H", "H"],
 "positions": [[-0.791, 0.877, -2.976], [-0.618, 0.247, -1.562], [-1.352, -1.016, -1.375], [-0.984, 1.247, -0.495], [-0.137, 2.575, -0.429], [0.18, 3.488, -1.142], [0.081, 2.311, 0.957], [-0.58, 1.091, 0.928], [0.353, -0.084, 1.417], [-0.281, -1.208, 2.115], [0.589, -2.262, 2.433], [1.89, -2.297, 2.089], [2.425, -1.282, 1.304], [1.669, -0.149, 0.988], [-0.354, 0.154, -3.718], [-1.847, 1.02, -3.183], [-0.174, 1.758, -3.123], [0.542, -0.008, -1.408], [-2.477, -0.756, -1.563], [-1.257, -1.537, -0.442], [-1.058, -1.736, -2.195], [-2.066, 1.579, -0.632], [0.676, 2.894, 1.566], [-1.416, 1.082, 1.603], [-1.177, -1.164, 2.334], [0.126, -3.13, 2.946], [2.466, -3.122, 2.291], [3.459, -1.223, 1.038], [2.11, 0.763, 0.462]],
 "forces": [[1.105, -1.781, 0.012], [3.488, 0.711, 0.205], [-2.624, -0.967, -2.472], [-0.781, 1.783, -2.027], [-0.022, -0.29, 1.482], [-0.032, -0.338, 0.098], [1.494, 3.977, -2.696], [0.532, -3.386, 3.631], [-2.741, -0.996, -0.559], [11.155, 1.53, -3.305], [-3.611, -0.752, 1.137], [0.742, 1.537, -1.703], [0.03, 1.252, 0.337], [0.307, 0.932, -0.029], [-0.735, 0.403, 0.548], [-0.022, 0.283, -0.164], [-0.412, 0.373, 0.349], [-2.216, 0.665, -0.428], [1.672, -0.77, 0.454], [0.183, 0.108, 0.565], [-0.394, 0.607, 0.84], [1.089, -0.614, 0.353], [-0.731, -1.092, -0.075], [-0.678, -0.144, 0.345], [-8.522, 0.199, 2.178], [0.547, 0.589, -0.219], [1.235, -1.73, 0.637], [0.488, -0.525, -0.147], [-0.55, -1.567, 0.653]]}

CC/C=C/[C@@H](C=O)c1cccs1:

Energy above the relaxed shape: 4.532 eV

{"atoms": ["C", "C", "C", "C", "C", "C", "O", "C", "C", "C", "C", "S", "H", "H", "H", "H", "H", "H", "H", "H", "H", "H", "H", "H"],
 "positions": [[1.551, 3.175, -0.941], [1.701, 2.362, 0.315], [0.782, 1.107, 0.357], [-0.259, 0.848, -0.646], [-1.021, -0.386, -0.687], [-1.155, -1.1, -2.088], [-0.539, -0.64, -3.075], [-0.809, -1.385, 0.249], [-1.523, -1.82, 1.357], [-1.111, -2.885, 2.111], [0.253, -3.191, 1.668], [0.704, -2.477, 0.301], [2.243, 3.873, -0.716], [1.814, 2.554, -1.799], [0.544, 3.598, -1.166], [2.534, 1.97, 0.522], [1.165, 2.901, 1.223], [0.65, 0.524, 1.04], [-0.306, 1.408, -1.521], [-2.121, -0.027, -0.662], [-1.644, -2.022, -2.447], [-2.531, -1.32, 1.443], [-1.571, -3.172, 2.989], [0.901, -4.072, 2.081]],
 "forces": [[-1.76, -2.249, -0.445], [-10.837, 0.831, 0.984], [-3.064, 6.104, -11.89], [5.241, 0.623, 3.221], [-4.188, 0.704, -3.151], [3.096, 1.886, -3.463], [-0.968, -0.215, 1.919], [2.345, -4.657, 4.303], [-3.019, 2.557, -2.17], [4.77, 0.156, -1.596], [-2.249, -3.69, 3.894], [-0.562, 2.889, -2.462], [2.119, 3.045, -0.556], [0.273, 0.273, -0.036], [0.804, -0.307, 0.696], [7.074, -1.896, 1.591], [1.924, -0.402, -1.443], [-0.252, -6.398, 8.363], [-0.102, 1.12, -1.286], [0.968, -0.684, 0.608], [-0.738, -0.068, 1.852], [1.102, -0.637, 0.374], [-0.658, -0.909, 1.479], [-1.319, 1.928, -0.787]]}

CO/C=C/[C@@H]1C[C@H]1c1ccccc1:

Energy above the relaxed shape: 0.393 eV

{"atoms": ["C", "O", "C", "C", "C", "C", "C", "C", "C", "C", "C", "C", "C", "H", "H", "H", "H", "H", "H", "H", "H", "H", "H", "H", "H", "H", "H"],
 "positions": [[0.407, 4.409, 1.955], [1.128, 3.727, 0.949], [0.665, 2.505, 0.769], [-0.257, 1.776, 1.284], [-0.594, 0.383, 0.903], [-0.135, -0.779, 1.751], [0.447, -0.567, 0.382], [0.115, -1.492, -0.74], [0.096, -2.873, -0.558], [-0.19, -3.726, -1.621], [-0.461, -3.204, -2.88], [-0.444, -1.827, -3.072], [-0.159, -0.979, -2.009], [0.855, 5.394, 2.037], [0.485, 3.887, 2.911], [-0.645, 4.502, 1.682], [1.323, 2.028, -0.1], [-0.853, 2.229, 2.065], [-1.578, 0.248, 0.468], [-0.822, -1.603, 1.884], [0.492, -0.552, 2.601], [1.46, -0.186, 0.369], [0.307, -3.28, 0.421], [-0.202, -4.795, -1.462], [-0.685, -3.865, -3.705], [-0.656, -1.413, -4.049], [-0.155, 0.094, -2.156]],
 "forces": [[0.105, 0.603, 0.254], [-0.462, 1.039, 0.948], [4.55, -1.6, -5.119], [-2.584, -0.849, 2.029], [0.121, 0.03, -0.107], [-0.013, 0.03, 0.004], [0.012, -0.019, -0.008], [-0.01, 0.004, -0.014], [0.004, 0.016, -0.023], [-0.004, 0.018, 0.024], [0.011, -0.021, -0.008], [-0.006, 0.023, -0.009], [0.004, -0.015, 0.02], [-0.048, 0.018, 0.048], [0.012, 0.013, -0.034], [0.004, -0.002, -0.014], [-1.449, 0.872, 1.817], [-0.275, -0.211, 0.164], [0.014, 0.037, 0.007], [0.005, 0.02, 0.002], [0.006, -0.007, 0.003], [0.002, 0.02, -0.001], [0.001, -0.014, 0.012], [-0.001, -0.006, -0.006], [-0.002, -0.001, 0.0], [0.001, -0.008, 0.012], [0.001, 0.012, -0.004]]}

N#Cc1ccc(-c2cc(-c3cccs3)no2)cc1:

Energy above the relaxed shape: 0.384 eV

{"atoms": ["N", "C", "C", "C", "C", "C", "C", "C", "C", "C", "C", "C", "C", "S", "N", "O", "C", "C", "H", "H", "H", "H", "H", "H", "H", "H"],
 "positions": [[1.571, -5.945, 3.424], [1.38, -4.917, 2.924], [1.138, -3.649, 2.301], [1.799, -2.508, 2.757], [1.561, -1.284, 2.151], [0.663, -1.189, 1.085], [0.407, 0.095, 0.444], [-0.393, 0.478, -0.585], [-0.162, 1.877, -0.693], [-0.757, 2.811, -1.632], [-1.664, 2.528, -2.62], [-2.042, 3.678, -3.36], [-1.413, 4.805, -2.915], [-0.364, 4.485, -1.603], [0.707, 2.29, 0.202], [1.071, 1.163, 0.926], [0.074, -2.344, 0.718], [0.238, -3.561, 1.236], [2.492, -2.585, 3.581], [2.069, -0.398, 2.501], [-1.049, -0.13, -1.179], [-2.042, 1.534, -2.809], [-2.743, 3.668, -4.18], [-1.51, 5.81, -3.29], [-0.694, -2.272, -0.188], [-0.27, -4.448, 0.889]],
 "forces": [[-0.017, 0.065, -0.038], [0.065, -0.09, 0.099], [0.14, -0.344, 0.261], [0.009, 0.003, 0.011], [0.271, 0.342, 0.221], [1.445, 1.276, 1.337], [-0.151, -0.106, -0.151], [0.019, -0.031, 0.027], [-0.01, 0.03, -0.01], [-0.008, 0.017, -0.002], [0.011, 0.019, -0.002], [-0.033, -0.04, -0.031], [0.018, 0.04, 0.012], [-0.003, -0.016, -0.006], [0.011, -0.027, 0.01], [0.023, -0.05, 0.046], [-4.334, 0.663, -5.191], [0.942, -1.7, 1.547], [-0.008, 0.002, -0.013], [0.029, -0.032, 0.04], [-0.012, -0.023, -0.009], [-0.004, -0.003, -0.001], [0.015, 0.003, 0.019], [-0.001, -0.017, 0.006], [1.627, -0.145, 1.917], [-0.048, 0.165, -0.1]]}

CCC[C@@H](N)c1ccc(Cl)cc1:

Energy above the relaxed shape: 0.370 eV

{"atoms": ["C", "C", "C", "C", "N", "C", "C", "C", "C", "Cl", "C", "C", "H", "H", "H", "H", "H", "H", "H", "H", "H", "H", "H", "H", "H", "H"],
 "positions": [[-1.955, 2.154, -1.778], [-1.03, 1.638, -0.685], [-1.628, 0.454, 0.058], [-0.743, -0.083, 1.182], [-1.449, -1.183, 1.84], [0.579, -0.584, 0.652], [0.641, -1.774, -0.076], [1.842, -2.221, -0.61], [2.993, -1.468, -0.413], [4.496, -2.02, -1.079], [2.961, -0.288, 0.313], [1.749, 0.145, 0.841], [-2.17, 1.369, -2.504], [-1.565, 2.891, -2.248], [-2.906, 2.487, -1.361], [-0.073, 1.346, -1.122], [-0.814, 2.441, 0.025], [-1.829, -0.364, -0.639], [-2.592, 0.745, 0.489], [-0.526, 0.75, 1.865], [-0.916, -1.522, 2.63], [-2.339, -0.859, 2.197], [-0.26, -2.355, -0.21], [1.892, -3.141, -1.173], [3.869, 0.279, 0.461], [1.719, 1.066, 1.409]],
 "forces": [[-2.551, -4.71, 2.982], [-0.042, -0.091, 0.008], [0.041, -0.002, 0.017], [0.024, 0.02, -0.002], [-0.013, -0.015, 0.033], [-0.018, -0.01, -0.014], [0.006, 0.006, 0.01], [-0.004, 0.006, 0.003], [0.011, 0.007, 0.012], [-0.003, 0.0, 0.003], [0.023, -0.013, -0.029], [-0.015, 0.004, 0.019], [-0.04, -0.066, 0.064], [2.647, 4.945, -3.134], [-0.031, -0.095, 0.047], [-0.018, 0.007, 0.004], [0.0, 0.016, 0.011], [-0.002, 0.001, -0.002], [0.001, 0.0, -0.003], [-0.004, -0.008, 0.0], [-0.004, 0.001, -0.016], [0.004, 0.002, -0.006], [-0.005, -0.004, -0.001], [0.004, -0.01, -0.008], [-0.004, -0.002, 0.001], [-0.005, 0.007, 0.002]]}